Isomers (computed, gas phase, 298.15 K)

C7H10O (±0.8 kJ/mol)

isomer: ΔH relative to the lowest isomer listed (kJ/mol)
C=C(/C=C\C)C(C)=O: 7
C=C(/C=C/C)C(C)=O: 0

C13H16N4O3S3Si (±1.4 kJ/mol)

C[Si](C)(C/C=N/O)O/N=C/c1nnc(Oc2ccc(S)c(S)c2)s1: 19
C[Si](C)(C/C=N\O)O/N=C/c1nnc(Oc2ccc(S)c(S)c2)s1: 16
C[Si](C)(C/C=N/O)O/N=C\c1nnc(Oc2ccc(S)c(S)c2)s1: 10
C[Si](C)(C/C=N\O)O/N=C\c1nnc(Oc2ccc(S)c(S)c2)s1: 0

C10H16 (±1.9 kJ/mol)

C#C[C@H]1CCC[C@@H](CC)C1: 43
C=C[C@H]1CCC[C@@H](C=C)C1: 0
C=C[C@@H]1CC[C@@H](C=C)CC1: 0